Molecules relaxed and distorted, calculated positions (nm). Atoms in the order of the SMILES, hydrogens last

N#CCc1c[nH]c2ccccc12:

551.8 kJ/mol higher:
atom x y z
N1 0.1824 -0.0097 0.3472
C2 0.2048 0.0199 0.2378
C3 0.2330 0.0556 0.0982
C4 0.1082 0.0788 0.0189
C5 0.0728 0.1943 -0.0447
N6 -0.0478 0.1769 -0.1084
C7 -0.0924 0.0488 -0.0864
C8 -0.2086 -0.0150 -0.1298
C9 -0.2270 -0.1464 -0.0908
C10 -0.1326 -0.2129 -0.0104
C11 -0.0177 -0.1492 0.0324
C12 0.0099 0.0238 -0.0177
H13 0.2953 0.1448 0.0977
H14 0.2921 -0.0254 0.0550
H15 0.1245 0.2887 -0.0494
H16 -0.0955 0.2468 -0.1619
H17 -0.2815 0.0359 -0.1912
H18 -0.3159 -0.1990 -0.1223
H19 -0.1509 -0.3155 0.0185
H20 0.0535 -0.2008 0.0956

Relaxed:
atom x y z
N1 0.1824 -0.0097 0.3472
C2 0.2048 0.0199 0.2378
C3 0.2330 0.0556 0.0982
C4 0.1082 0.0788 0.0189
C5 0.0728 0.1943 -0.0447
N6 -0.0478 0.1769 -0.1084
C7 -0.0924 0.0488 -0.0864
C8 -0.2086 -0.0150 -0.1298
C9 -0.2270 -0.1464 -0.0908
C10 -0.1326 -0.2129 -0.0104
C11 -0.0177 -0.1492 0.0324
C12 0.0036 -0.0162 -0.0061
H13 0.2953 0.1448 0.0977
H14 0.2921 -0.0254 0.0550
H15 0.1245 0.2887 -0.0494
H16 -0.0955 0.2468 -0.1619
H17 -0.2815 0.0359 -0.1912
H18 -0.3159 -0.1990 -0.1223
H19 -0.1509 -0.3155 0.0185
H20 0.0535 -0.2008 0.0956

O=COCCBr:

186.3 kJ/mol higher:
atom x y z
O1 -0.2088 -0.0929 -0.0220
C2 -0.1100 -0.1577 -0.0197
O3 0.0328 -0.1130 -0.0383
C4 0.0615 0.0193 -0.0662
C5 0.0266 0.1168 0.0592
Br6 0.0951 0.2869 0.0190
H7 -0.0945 -0.2656 0.0197
H8 -0.0087 0.0538 -0.1326
H9 0.1682 0.0052 -0.0928
H10 -0.0693 0.1092 0.0962
H11 0.1211 0.0747 0.1338

Relaxed:
atom x y z
O1 -0.1948 -0.0807 -0.0297
C2 -0.1036 -0.1560 -0.0100
O3 0.0265 -0.1249 -0.0177
C4 0.0552 0.0109 -0.0556
C5 0.0422 0.1014 0.0647
Br6 0.0958 0.2804 0.0135
H7 -0.1140 -0.2613 0.0173
H8 -0.0126 0.0422 -0.1346
H9 0.1573 0.0094 -0.0924
H10 -0.0603 0.1078 0.0992
H11 0.1082 0.0706 0.1452